Electron affinities of radicals, computed (gas phase, 298.15 K, machine-learned potential, ±0.02 eV)

radical	anion	electron affinity (eV)
CC(=O)[C](N)C(=O)NCC(C)C	CC(=O)[C-](N)C(=O)NCC(C)C	1.853
CC(=O)C([NH])C(=O)NCC(C)C	CC(=O)C([NH-])C(=O)NCC(C)C	2.017
CC(=O)NCS(=O)(=O)N[CH]C(N)=O	CC(=O)NCS(=O)(=O)N[CH-]C(N)=O	2.142
CC(=O)N[CH]S(=O)(=O)NCC(N)=O	CC(=O)N[CH-]S(=O)(=O)NCC(N)=O	2.382
[CH2]C(=O)C(N)C(=O)NCC(C)C	[CH2-]C(=O)C(N)C(=O)NCC(C)C	2.444
[CH2]C(=O)NCS(=O)(=O)NCC(N)=O	[CH2-]C(=O)NCS(=O)(=O)NCC(N)=O	2.789
CC(=O)C(N)C(=O)[N]CC(C)C	CC(=O)C(N)C(=O)[N-]CC(C)C	3.278
CC(=O)NCS(=O)(=O)[N]CC(N)=O	CC(=O)NCS(=O)(=O)[N-]CC(N)=O	3.654
CC(=O)NCS(=O)(=O)NCC([NH])=O	CC(=O)NCS(=O)(=O)NCC([NH-])=O	3.861
CC(=O)[N]CS(=O)(=O)NCC(N)=O	CC(=O)[N-]CS(=O)(=O)NCC(N)=O	3.976